Computed positions (Å) and forces (meV/Å, ±9), distorted molecules. Atoms in the order of the SMILES, hydrogens last

C=CC/C=C/C=C/C=C\CO:

Energy above the relaxed shape: 5839 meV

atom x y z Fx Fy Fz
C1 3.506 1.206 4.090 4585 6758 1535
C2 2.442 0.755 3.695 -7708 647 -6188
C3 1.460 1.462 2.645 -1800 3929 6632
C4 1.423 0.977 1.352 -7064 -1951 -2399
C5 0.156 0.569 0.765 11597 -786 -5096
C6 0.307 -0.150 -0.571 -434 1031 -2727
C7 -0.750 -0.528 -1.427 -1727 1598 9195
C8 -0.714 -1.082 -2.664 3356 2011 1743
C9 -1.724 -1.538 -3.240 -3326 -4494 -8496
C10 -3.123 -1.750 -2.922 -2017 3214 4170
O11 -3.965 -0.905 -3.701 -2053 -8274 -1429
H12 3.989 0.674 4.788 2543 -1709 2103
H13 3.702 2.314 3.982 224 -1395 93
H14 2.237 -0.213 3.691 -1000 -4236 859
H15 1.693 2.592 2.760 182 -1469 -646
H16 0.289 1.565 3.070 2935 -868 -704
H17 2.250 0.971 0.796 3176 -288 -2260
H18 -0.602 0.534 1.317 -6481 -239 4099
H19 1.327 -0.164 -1.189 -1733 217 2053
H20 -1.790 -0.538 -0.716 2450 47 -2476
H21 0.207 -0.868 -3.091 1562 -370 -1522
H22 -1.535 -1.904 -4.456 -520 1043 3375
H23 -3.414 -1.422 -1.813 1189 -655 -1698
H24 -3.517 -2.738 -2.893 41 -816 -981
H25 -3.803 -0.063 -3.670 2024 7054 766

Cc1ccc(/C=C\OCCC(=O)O)cc1:

Energy above the relaxed shape: 416 meV

atom x y z Fx Fy Fz
C1 0.969 3.734 -2.856 -702 -315 1641
C2 0.183 2.765 -1.944 1271 589 -892
C3 -1.093 3.097 -1.548 -846 -1086 683
C4 -1.811 2.207 -0.746 -398 -350 711
C5 -1.256 0.992 -0.281 123 149 -527
C6 -2.074 0.136 0.574 2233 -2446 298
C7 -1.736 -1.109 1.111 -1268 2785 -747
O8 -0.541 -1.702 0.917 -323 -611 249
C9 -0.505 -3.049 1.451 603 1413 -688
C10 0.926 -3.443 1.369 867 -1885 -794
C11 1.815 -2.703 2.333 915 233 -1260
O12 1.477 -2.270 3.390 33 63 488
O13 3.092 -2.538 1.807 -1960 -928 -304
C14 0.045 0.664 -0.705 81 1589 -335
C15 0.769 1.567 -1.503 -671 -101 63
H16 1.723 4.252 -2.258 -39 29 -150
H17 0.292 4.466 -3.278 -44 145 -105
H18 1.458 3.207 -3.635 449 -466 -742
H19 -1.591 3.990 -1.861 33 483 -250
H20 -2.838 2.428 -0.398 677 93 -404
H21 -3.010 0.541 0.793 -1440 204 578
H22 -2.455 -1.600 1.771 295 -50 -209
H23 -0.805 -3.011 2.469 -458 -72 923
H24 -1.156 -3.672 0.863 -174 -370 -195
H25 0.995 -4.543 1.587 79 881 88
H26 1.319 -3.371 0.334 -247 242 630
H27 3.582 -2.078 2.464 731 683 962
H28 0.518 -0.206 -0.347 346 -848 199
H29 1.785 1.339 -1.814 -164 -55 89